Relaxed molecules, calculated positions (Å). Atoms in no particular order

atom x y z
H1 2.136 0.309 0.989
Si2 -0.725 0.795 -0.123
H3 1.965 -2.321 1.524
H4 2.234 0.718 -0.734
H5 -3.171 0.742 -0.472
H6 -1.094 2.869 -1.420
H7 0.533 -3.366 1.508
H8 -1.549 2.234 1.711
H9 1.405 -3.042 -0.005
H10 -2.585 -0.818 0.114
C11 -0.764 1.483 1.609
H12 -0.159 1.699 -2.354
H13 0.183 1.957 1.868
C14 -2.364 0.011 -0.558
H15 0.621 2.648 -1.087
O16 0.606 -1.188 -1.522
C17 -0.297 2.126 -1.361
H18 2.737 -0.878 -0.189
C19 1.087 -2.617 0.948
O20 0.202 -1.523 0.753
C21 2.017 -0.078 -0.023
H22 -0.285 -1.507 -1.690
H23 -0.954 0.689 2.330
C24 0.601 -0.580 -0.230
H25 -2.379 -0.363 -1.584

Bonds of each atom but hydrogen, with their lengths:
Si2: C11 1.864, C14 1.868, C17 1.867, C24 1.913
C11: Si2 1.864, H8 1.091, H13 1.090, H23 1.089
C14: Si2 1.868, H5 1.092, H10 1.090, H25 1.092
O16: H22 0.961, C24 1.428
C17: Si2 1.867, H6 1.091, H12 1.090, H15 1.091
C19: H3 1.091, H7 1.087, H9 1.091, O20 1.421
O20: C19 1.421, C24 1.419
C21: H1 1.090, H4 1.089, H18 1.089, C24 1.517
C24: Si2 1.913, O16 1.428, O20 1.419, C21 1.517

SMILES: CO[C@@](C)(O)[Si](C)(C)C

Atoms in the order of the SMILES: C19, O20, C24, C21, O16, Si2, C14, C11, C17

atom x y z
C1 -2.187 -0.210 -0.104
C2 2.216 0.119 0.823
H3 2.013 -0.090 1.874
H4 -2.608 0.559 -0.741
H5 2.013 -0.398 -1.857
H6 0.556 -1.002 0.052
C7 -1.357 0.284 1.048
H8 0.364 0.189 -2.109
C9 -2.397 -1.495 -0.385
H10 2.961 -0.593 0.470
C11 -0.113 0.950 0.511
S12 0.041 2.567 0.477
H13 -1.921 1.003 1.641
H14 -1.070 -0.561 1.678
H15 1.632 1.314 -1.607
H16 -1.986 -2.281 0.235
C17 0.950 0.015 -0.026
H18 -2.993 -1.792 -1.235
H19 2.628 1.124 0.748
C20 1.257 0.298 -1.494

Bonds of each atom but hydrogen, with their lengths:
C1: H4 1.084, C7 1.503, C9 1.332
C2: H3 1.091, H10 1.089, C17 1.528, H19 1.089
C7: C1 1.503, C11 1.510, H13 1.089, H14 1.092
C9: C1 1.332, H16 1.082, H18 1.080
C11: C7 1.510, S12 1.625, C17 1.514
S12: C11 1.625
C17: C2 1.528, H6 1.093, C11 1.514, C20 1.526
C20: H5 1.090, H8 1.090, H15 1.089, C17 1.526

Double bonds: C1=C9, C11=S12

SMILES: C=CCC(=S)C(C)C

Atoms in the order of the SMILES: C9, C1, C7, C11, S12, C17, C20, C2